# Reaction enthalpies from bond strengths (calculated, isolated molecules, 298.15 K, bond dissociation enthalpies in kJ/mol, ±2 kJ/mol)

CC(=O)c1ccncn1 + ClCl -> CC(=O)Cl + Clc1ccncn1; broken C-C in CC(=O)c1ccncn1 386, Cl-Cl in ClCl 242; formed C-Cl in CC(=O)Cl 352, C-Cl in Clc1ccncn1 385; ΔH 628 - 737 = -109 kJ/mol

C[Si](C)(C)CCC=O + N -> C[Si](C)(C)CN + CC=O; broken C-C in C[Si](C)(C)CCC=O 336, N-H in N 449; formed C-N in C[Si](C)(C)CN 335, C-H in CC=O 399; ΔH 785 - 734 = 51 kJ/mol